Bonds broken and formed, calculated (gas phase, 298.15 K, bond dissociation enthalpies in kJ/mol, machine-learned potential, ±1.9 kJ/mol)

COCCC(C)F + Cl -> CCl + COCCCF: ΔH 51.4 kJ/mol
  broken: C-C in COCCC(C)F 388.8, Cl-H in Cl 431.1
  formed: C-Cl in CCl 349.7, C-H in COCCCF 418.8